## Calculated heats of reaction (gas phase, 298.15 K, ±0.4 to 1 kcal/mol)

reaction: type, heat of reaction (kcal/mol), Gibbs energy of reaction (kcal/mol)
- N#Cc1ccc(C(O)(O)CCO)cc1 → C=CC(O)(O)c1ccc(C#N)cc1 + O: loss of water, 13.3, 1.5
- N#Cc1ccc(C(O)(O)CCO)cc1 + ClCl → N#Cc1ccc(C(O)(O)CCO)cc1Cl + Cl: chlorination of the aromatic ring, -27.4, -26.8
- N#Cc1ccc(C(O)(O)CCO)cc1 + O[N+](=O)[O-] → N#Cc1ccc(C(O)(O)CCO)cc1[N+](=O)[O-] + O: nitration of the aromatic ring with nitric acid, -24.0, -22.3
- N#Cc1ccc(C(O)(O)CCO)cc1 + ClCl → N#Cc1ccc(C(O)(O)C(Cl)CO)cc1 + Cl: chlorination of a saturated carbon, -29.1, -28.0
- Clc1ccc(C=C=Cc2ccccc2)cc1 + ClCl → Clc1ccc(C=C=Cc2ccccc2Cl)cc1 + Cl: chlorination of the aromatic ring, -28.9, -28.1
- Clc1ccc(C=C=Cc2ccccc2)cc1 + Cl → ClC(=Cc1ccc(Cl)cc1)Cc1ccccc1: addition of hydrogen chloride to the C=C bond, -21.7, -10.8
- Clc1ccc(C=C=Cc2ccccc2)cc1 + [H][H] → Clc1ccc(CC=Cc2ccccc2)cc1: hydrogenation of the C=C bond, -36.0, -27.2
- Clc1ccc(C=C=Cc2ccccc2)cc1 + C=CC=C → Clc1ccc(C2CC=CCC2=Cc2ccccc2)cc1: Diels-Alder reaction with 1,3-butadiene, -46.2, -30.7
- ON=CC(F)F + C → C=NO + CC(F)F: exchange of groups with methane, 0.6, -1.0
- ON=CC(F)F + ClCl → ON=CC(F)(F)Cl + Cl: chlorination of a saturated carbon, -26.6, -25.9
- ON=CC(F)F + C → CC=NO + FCF: exchange of groups with methane, 3.4, 1.8
- ON=CC(F)F + [H][H] → ONCC(F)F: hydrogenation of the C=N bond, -18.3, -9.6
- CSc1nc(C)co1 + O[N+](=O)[O-] → CSc1nc(C)c([N+](=O)[O-])o1 + O: nitration of the aromatic ring with nitric acid, -24.4, -23.5
- CSc1nc(C)co1 + OO → Cc1coc(S(C)=O)n1 + O: oxidation of the sulfur atom with hydrogen peroxide, -43.4, -42.0
- CSc1nc(C)co1 + ClCl → CSc1nc(C)c(Cl)o1 + Cl: chlorination of the aromatic ring, -25.9, -25.6
- CSc1nc(C)co1 + ClCl → CSc1nc(CCl)co1 + Cl: chlorination of a saturated carbon, -25.7, -25.2
- COC(=O)c1cccc(C=CCN(C)C)c1 + C → C=CCN(C)C + COC(=O)c1cccc(C)c1: exchange of groups with methane, 7.2, 4.1
- COC(=O)c1cccc(C=CCN(C)C)c1 + O[N+](=O)[O-] → COC(=O)c1cc(C=CCN(C)C)ccc1[N+](=O)[O-] + O: nitration of the aromatic ring with nitric acid, -24.0, -22.3
- COC(=O)c1cccc(C=CCN(C)C)c1 + O → COC(=O)c1cccc(CC(O)CN(C)C)c1: addition of water to the C=C bond, -10.3, 1.9
- COC(=O)c1cccc(C=CCN(C)C)c1 + C=CC=C → COC(=O)c1cccc(C2CC=CCC2CN(C)C)c1: Diels-Alder reaction with 1,3-butadiene, -37.1, -21.5
- CCc1ccc(OCNO)cc1 + ClCl → ONCOc1ccc(CCCl)cc1 + Cl: chlorination of a saturated carbon, -29.1, -28.6
- CCc1ccc(OCNO)cc1 + O[N+](=O)[O-] → CCc1ccc(OCNO)cc1[N+](=O)[O-] + O: nitration of the aromatic ring with nitric acid, -28.9, -26.7
- CCc1ccc(OCNO)cc1 + ClCl → CCc1ccc(OCNO)c(Cl)c1 + Cl: chlorination of the aromatic ring, -28.3, -27.4
- CCc1ccc(OCNO)cc1 + O[N+](=O)[O-] → CCc1ccc(OCNO)c([N+](=O)[O-])c1 + O: nitration of the aromatic ring with nitric acid, -26.9, -24.9